Reaction energies, computed (gas phase, 298.15 K, from a machine-learned potential, ±3 kJ/mol)

reaction: type, ΔH (kJ/mol), Gibbs energy of reaction (kJ/mol)
CCc1cccc(O)n1 + ClCl (chlorine) -> Oc1cccc(CCCl)n1 + Cl (hydrogen chloride): chlorination of a saturated carbon, -120.8, -117.6
CCc1cccc(O)n1 + O[N+](=O)[O-] (nitric acid) -> CCc1ccc([N+](=O)[O-])c(O)n1 + O (water): nitration of the aromatic ring with nitric acid, -118.5, -111.0
CCc1cccc(O)n1 + ClCl (chlorine) -> CC(Cl)c1cccc(O)n1 + Cl (hydrogen chloride): chlorination of a saturated carbon, -123.7, -119.7
CCc1cccc(O)n1 + ClCl (chlorine) -> CCc1ccc(Cl)c(O)n1 + Cl (hydrogen chloride): chlorination of the aromatic ring, -112.1, -109.9
CCc1cccc(O)n1 + O[N+](=O)[O-] (nitric acid) -> CCc1nc(O)ccc1[N+](=O)[O-] + O (water): nitration of the aromatic ring with nitric acid, -114.2, -106.6
CCc1cccc(O)n1 + ClCl (chlorine) -> CCc1nc(O)ccc1Cl + Cl (hydrogen chloride): chlorination of the aromatic ring, -117.6, -115.0
CCc1cccc(OC(C)=O)n1 + ClCl (chlorine) -> CCc1nc(OC(C)=O)ccc1Cl + Cl (hydrogen chloride): chlorination of the aromatic ring, -117.0, -114.3
CCc1cccc(OC(C)=O)n1 + O[N+](=O)[O-] (nitric acid) -> CCc1ccc([N+](=O)[O-])c(OC(C)=O)n1 + O (water): nitration of the aromatic ring with nitric acid, -106.8, -98.6
CCc1cccc(OC(C)=O)n1 + ClCl (chlorine) -> CCc1cccc(OC(=O)CCl)n1 + Cl (hydrogen chloride): chlorination of a saturated carbon, -94.4, -90.5
CCc1cccc(OC(C)=O)n1 + ClCl (chlorine) -> CC(=O)Oc1cccc(CCCl)n1 + Cl (hydrogen chloride): chlorination of a saturated carbon, -120.6, -117.0
CCc1cccc(OC(C)=O)n1 + O[N+](=O)[O-] (nitric acid) -> CCc1nc(OC(C)=O)ccc1[N+](=O)[O-] + O (water): nitration of the aromatic ring with nitric acid, -108.5, -101.0
CCc1cccc(OC(C)=O)n1 + ClCl (chlorine) -> CCc1ccc(Cl)c(OC(C)=O)n1 + Cl (hydrogen chloride): chlorination of the aromatic ring, -114.8, -112.2
CCc1cccc(OC(C)=O)n1 + O (water) -> CC(=O)O (acetic acid) + CCc1cccc(O)n1: hydrolysis of the C(=O)-O bond, -29.2, -33.6
CCc1cccc(OC)n1 + ClCl (chlorine) -> COc1cccc(CCCl)n1 + Cl (hydrogen chloride): chlorination of a saturated carbon, -121.4, -117.8
CCc1cccc(OC)n1 + O[N+](=O)[O-] (nitric acid) -> CCc1nc(OC)ccc1[N+](=O)[O-] + O (water): nitration of the aromatic ring with nitric acid, -116.2, -108.8
CCc1cccc(OC)n1 + ClCl (chlorine) -> CCc1nc(OC)ccc1Cl + Cl (hydrogen chloride): chlorination of the aromatic ring, -118.3, -115.8
CCc1cccc(OC)n1 + ClCl (chlorine) -> COc1cccc(C(C)Cl)n1 + Cl (hydrogen chloride): chlorination of a saturated carbon, -124.4, -120.3
CCc1cccc(OC)n1 + ClCl (chlorine) -> CCc1cc(Cl)cc(OC)n1 + Cl (hydrogen chloride): chlorination of the aromatic ring, -123.6, -121.6
CCc1cccc(OC)n1 + O[N+](=O)[O-] (nitric acid) -> CCc1ccc([N+](=O)[O-])c(OC)n1 + O (water): nitration of the aromatic ring with nitric acid, -101.8, -96.3
CCc1cccc(S)n1 + ClCl (chlorine) -> CCc1ccc(Cl)c(S)n1 + Cl (hydrogen chloride): chlorination of the aromatic ring, -118.8, -115.7
CCc1cccc(S)n1 + ClCl (chlorine) -> Sc1cccc(CCCl)n1 + Cl (hydrogen chloride): chlorination of a saturated carbon, -121.1, -117.7
CCc1cccc(S)n1 + O[N+](=O)[O-] (nitric acid) -> CCc1cc([N+](=O)[O-])cc(S)n1 + O (water): nitration of the aromatic ring with nitric acid, -117.6, -111.6
CCc1cccc(S)n1 + O[N+](=O)[O-] (nitric acid) -> CCc1ccc([N+](=O)[O-])c(S)n1 + O (water): nitration of the aromatic ring with nitric acid, -114.4, -106.5
CCc1cccc(S)n1 + ClCl (chlorine) -> CCc1cc(Cl)cc(S)n1 + Cl (hydrogen chloride): chlorination of the aromatic ring, -122.7, -120.5
CCc1cccc(S)n1 + ClCl (chlorine) -> CC(Cl)c1cccc(S)n1 + Cl (hydrogen chloride): chlorination of a saturated carbon, -124.1, -120.0
CCc1cccc(SC)n1 + OO (hydrogen peroxide) -> CCc1cccc(S(C)=O)n1 + O (water): oxidation of the sulfur atom with hydrogen peroxide, -205.4, -198.8
CCc1cccc(SC)n1 + C (methane) -> CC (ethane) + CSc1cccc(C)n1: exchange of groups with methane, 11.3, 6.5
CCc1cccc(SC)n1 + ClCl (chlorine) -> CSc1cccc(CCCl)n1 + Cl (hydrogen chloride): chlorination of a saturated carbon, -121.2, -117.6
CCc1cccc(SC)n1 + O[N+](=O)[O-] (nitric acid) -> CCc1nc(SC)ccc1[N+](=O)[O-] + O (water): nitration of the aromatic ring with nitric acid, -112.4, -104.4
CCc1cccc(SC)n1 + ClCl (chlorine) -> CCc1nc(SC)ccc1Cl + Cl (hydrogen chloride): chlorination of the aromatic ring, -119.2, -116.7
CCc1cccc(SC)n1 + ClCl (chlorine) -> CCc1cccc(SCCl)n1 + Cl (hydrogen chloride): chlorination of a saturated carbon, -110.1, -106.4
CCc1cccc(SC)n1 + ClCl (chlorine) -> CCc1ccc(Cl)c(SC)n1 + Cl (hydrogen chloride): chlorination of the aromatic ring, -119.3, -116.0
CCc1cccc(SC)n1 + O[N+](=O)[O-] (nitric acid) -> CCc1cc([N+](=O)[O-])cc(SC)n1 + O (water): nitration of the aromatic ring with nitric acid, -119.4, -113.5
CN(C)c1cccc(-c2ccccc2)n1 + ClCl (chlorine) -> CN(C)c1cccc(-c2cccc(Cl)c2)n1 + Cl (hydrogen chloride): chlorination of the aromatic ring, -125.0, -122.3
CN(C)c1cccc(-c2ccccc2)n1 + O[N+](=O)[O-] (nitric acid) -> CN(C)c1ccc([N+](=O)[O-])c(-c2ccccc2)n1 + O (water): nitration of the aromatic ring with nitric acid, -108.4, -104.2
CN(C)c1cccc(-c2ccccc2)n1 + ClCl (chlorine) -> CN(CCl)c1cccc(-c2ccccc2)n1 + Cl (hydrogen chloride): chlorination of a saturated carbon, -140.2, -134.8
CN(C)c1cccc(-c2ccccc2)n1 + O[N+](=O)[O-] (nitric acid) -> CN(C)c1cc([N+](=O)[O-])cc(-c2ccccc2)n1 + O (water): nitration of the aromatic ring with nitric acid, -125.7, -120.2
CN(C)c1cccc(-c2ccccc2)n1 + ClCl (chlorine) -> CN(C)c1ccc(Cl)c(-c2ccccc2)n1 + Cl (hydrogen chloride): chlorination of the aromatic ring, -108.9, -106.9